Geometry, calculated (gas phase, Å, at the energy minimum)

OCCc1ccccc1C#Cc1cccnn1, C14H12N2O

29
OCCc1ccccc1C#Cc1cccnn1
H 2.02 -0.75 1.49
C -0.97 -1.42 -4.05
C 0.26 -0.80 -2.05
H -2.99 -0.73 -4.20
C 1.50 -0.82 -1.21
C -0.48 2.51 4.13
C -0.97 2.21 2.88
N 1.39 1.07 3.74
H -2.93 0.43 -2.01
H -1.89 2.63 2.50
C -0.90 -0.13 -1.60
C 0.71 1.91 4.52
H 1.07 -1.96 -3.65
C -0.22 1.32 2.10
C 0.19 -1.44 -3.28
C -2.09 -0.75 -3.60
H -1.00 3.18 4.80
O 2.34 -1.50 0.98
H 1.67 0.18 -0.80
C -2.06 -0.10 -2.37
N 0.93 0.77 2.53
C -0.84 0.50 -0.32
H 1.55 -2.80 -0.35
C -0.61 0.93 0.79
H 2.36 -1.08 -1.81
H 1.16 2.09 5.48
H -0.99 -1.93 -5.01
C 1.38 -1.78 -0.02
H 0.37 -1.73 0.40

Rotational constants (GHz): 1.038, 0.252, 0.206

Nc1ccc(CC(=O)CCC(=O)O)cc1, C11H13NO3

28
Nc1ccc(CC(=O)CCC(=O)O)cc1
H -1.62 -1.27 0.88
H -0.23 -2.34 -0.74
H 1.98 -2.87 -1.66
H 5.07 -1.74 -0.21
N 4.30 -1.86 -0.85
H -5.23 2.66 -0.65
H -1.86 3.19 -0.14
H 4.37 -2.74 -1.33
C -1.15 1.18 -0.49
O -3.90 0.85 -0.32
H -0.88 -0.73 2.40
C 2.92 -0.73 0.79
H 3.80 -0.27 1.22
C -3.51 1.96 -0.60
C -2.07 2.35 -0.80
O -4.34 3.00 -0.80
C 1.66 -0.44 1.31
C 0.65 -1.88 -0.30
H -1.40 0.31 -1.10
C 0.51 -1.01 0.77
C -0.85 -0.63 1.32
H 1.58 0.25 2.14
C -1.20 0.80 0.97
C 3.05 -1.61 -0.29
H -1.95 2.70 -1.82
C 1.90 -2.19 -0.83
H -0.12 1.44 -0.73
O -1.48 1.62 1.82

Rotational constants (GHz): 1.575, 0.247, 0.240

C#Cc1cncc(O)n1, C6H4N2O

13
C#Cc1cncc(O)n1
H -3.96 1.87 0.10
C -1.95 0.83 0.02
C -3.02 1.38 0.07
O 2.70 0.81 0.47
C -0.64 -1.21 -0.37
C -0.70 0.14 -0.03
N 0.52 -1.87 -0.44
H 2.57 -1.71 -0.20
C 1.62 -1.19 -0.15
N 0.42 0.83 0.25
C 1.55 0.16 0.19
H 2.45 1.72 0.69
H -1.55 -1.75 -0.60

Rotational constants (GHz): 3.525, 1.290, 0.944

FC(F)(F)O/N=C/c1ccc(CSC2CCCCCCC2)nc1, C16H21F3N2OS

44
FC(F)(F)O/N=C/c1ccc(CSC2CCCCCCC2)nc1
H -1.43 -0.54 -3.72
C 0.15 -1.50 -2.62
C -2.98 -1.39 -1.02
H 2.06 2.91 -2.04
C -0.55 -0.25 -3.15
C 1.57 1.85 1.90
H -3.36 -0.71 -3.03
H 2.66 -1.08 3.44
H 1.17 -1.25 -2.34
H -2.26 -2.76 -2.53
O 2.25 -0.22 5.57
H -2.70 1.54 -1.08
F 0.57 0.68 6.72
H 1.89 1.23 -2.57
C -0.51 -2.17 -1.41
H 1.02 3.32 0.45
C 2.25 -0.07 3.38
C 2.04 0.54 2.07
H 0.03 -3.11 -1.24
C -2.00 -2.48 -1.50
H -4.37 0.04 -1.83
C -2.48 0.98 -1.99
N 2.15 0.25 -0.32
F 2.50 1.61 6.83
H 1.36 2.46 2.77
F 2.19 -0.33 7.71
H 0.11 0.24 -3.87
N 1.95 0.58 4.44
C 1.51 1.98 -1.87
C -0.97 0.74 -2.06
H -2.60 -0.95 -0.10
S -0.21 2.39 -2.25
C 1.40 2.33 0.62
H -2.20 -3.36 -0.89
C -3.34 -0.28 -2.02
H 0.21 -2.23 -3.43
H -0.64 0.37 -1.09
C 2.31 -0.21 0.93
H -3.91 -1.89 -0.75
C 1.70 1.50 -0.47
H -0.32 -1.58 -0.51
C 1.87 0.45 6.69
H 2.67 -1.23 1.02
H -2.77 1.62 -2.83

Rotational constants (GHz): 0.401, 0.091, 0.084

FC(F)(F)O/N=C\c1ccc(CSC2CCCCCCC2)nc1, C16H21F3N2OS

44
FC(F)(F)O/N=C\c1ccc(CSC2CCCCCCC2)nc1
H 0.46 5.65 -1.12
H -0.77 2.33 -3.49
H -1.34 1.11 -1.60
H -0.48 -2.31 -2.82
C -0.17 -3.00 -0.17
C 1.90 4.08 -0.86
H 2.73 0.73 -0.41
H -0.66 2.33 -0.57
N -1.62 -3.91 4.05
C -0.90 -1.95 -0.75
C -1.47 -2.75 1.82
C -0.60 -1.47 -2.13
C 2.09 2.76 -0.08
C 0.46 4.56 -1.09
H -1.28 4.36 -2.32
C -0.37 -5.73 4.52
C -0.46 -3.41 1.11
H -2.67 -2.33 3.58
H 0.89 2.35 -3.01
H 2.49 1.64 -1.88
C -2.13 -1.70 1.16
C -0.44 1.70 -1.44
H 0.45 0.31 -0.07
F 0.14 -5.17 5.60
F 0.52 -6.55 3.99
H 0.20 4.62 -3.22
H 0.62 -3.47 -0.74
S 0.97 -0.57 -2.23
F -1.44 -6.42 4.88
H 0.09 -4.22 1.56
H -2.92 -1.16 1.67
C 0.70 0.77 -1.03
O -0.65 -4.81 3.55
H 2.43 4.02 -1.81
C -0.22 4.07 -2.37
C 2.07 1.45 -0.89
H 3.07 2.82 0.40
H -0.14 4.29 -0.22
C -1.92 -3.01 3.18
H 1.36 2.71 0.74
N -1.87 -1.31 -0.08
C -0.11 2.58 -2.65
H -1.42 -0.84 -2.48
H 2.40 4.85 -0.28

Rotational constants (GHz): 0.517, 0.078, 0.075

CC(C)(C)Cc1cnnc(C(F)(F)F)c1/C=N/O, C11H14F3N3O

32
CC(C)(C)Cc1cnnc(C(F)(F)F)c1/C=N/O
F 1.54 3.42 2.28
C -1.28 -1.43 0.59
H -1.97 -0.16 -1.74
H -2.56 -1.82 -1.79
N 1.91 -0.10 1.80
O 2.06 -0.56 3.11
H 1.07 -1.02 -1.92
H -1.21 -3.72 -0.90
H 0.16 0.96 -2.86
F 0.24 4.87 1.37
C 0.38 3.59 1.62
H 0.40 1.02 2.63
C 0.61 1.35 0.44
C -0.31 -3.10 -0.98
H 0.13 -3.27 -1.96
C -0.66 -1.63 -0.79
H -1.24 -1.32 -2.86
C 0.35 2.73 0.37
H 1.38 -1.22 -0.20
N -0.00 2.74 -1.89
H 2.83 -1.13 3.05
C 0.52 0.65 -0.76
H -2.19 -2.03 0.68
C -1.66 -1.20 -1.86
H 0.40 -3.43 -0.23
H -0.60 -1.74 1.38
N 0.05 3.39 -0.74
C 0.22 1.43 -1.89
C 0.95 0.73 1.74
C 0.66 -0.83 -0.92
F -0.60 3.22 2.46
H -1.56 -0.39 0.77

Rotational constants (GHz): 0.617, 0.303, 0.235